Reaction enthalpies from bond strengths, computed (isolated molecules, 298.15 K, bond dissociation enthalpies in kcal/mol, machine-learned potential, ±0.5 kcal/mol):

CCC(Cl)C(N)=O + C → CC + CC(Cl)C(N)=O: ΔH 3.2 kcal/mol
  broken: C-C in CCC(Cl)C(N)=O 91.3, C-H in C 104.7
  formed: C-C in CC 90.0, C-H in CC(Cl)C(N)=O 102.8